## Vibrations, calculated (gas phase, harmonic)

### COC/N=C(/C[N+](=O)[O-])OC, C5H10N2O4

Harmonic vibrations (cm^-1): 12, 35, 60, 83, 120, 135, 156, 205, 213, 268, 326, 349, 405, 440, 532, 590, 598, 678, 777, 860, 927, 965, 976, 1069, 1076, 1123, 1176, 1182, 1189, 1202, 1235, 1241, 1302, 1324, 1362, 1405, 1418, 1466, 1474, 1486, 1489, 1497, 1513, 1523, 1524, 1619, 1743, 2981, 3005, 3048, 3082, 3091, 3117, 3131, 3149, 3170, 3184
Zero-point energy: 4.544 eV
Entropy at 298.15 K (vibrations below 60 cm^-1 counted as 60): 463.7 J/(mol K)
Rotational constants (GHz): 1.908, 0.587, 0.500

### COC/N=C(\C[N+](=O)[O-])OC, C5H10N2O4

Harmonic vibrations (cm^-1): 47, 65, 86, 112, 132, 167, 189, 211, 233, 260, 298, 377, 397, 439, 559, 599, 616, 712, 768, 878, 937, 944, 960, 1075, 1100, 1104, 1158, 1186, 1188, 1227, 1231, 1239, 1315, 1332, 1373, 1406, 1419, 1466, 1482, 1484, 1492, 1500, 1506, 1513, 1527, 1624, 1728, 3020, 3034, 3061, 3081, 3093, 3112, 3142, 3154, 3178, 3190
Zero-point energy: 4.570 eV
Entropy at 298.15 K (vibrations below 60 cm^-1 counted as 60): 450.4 J/(mol K)
Rotational constants (GHz): 1.338, 1.015, 0.718

### C[C@](C(=O)c1cnsc1)(c1c(C(=O)O)c[nH]c1F)[N+](=O)[O-], C11H8FN3O5S

Harmonic vibrations (cm^-1): 26, 39, 50, 67, 81, 111, 112, 118, 153, 167, 186, 209, 224, 233, 263, 291, 314, 356, 358, 379, 388, 473, 481, 494, 501, 512, 567, 574, 596, 639, 655, 670, 679, 705, 724, 749, 766, 789, 801, 820, 826, 851, 886, 890, 923, 933, 1003, 1030, 1078, 1119, 1132, 1150, 1169, 1221, 1241, 1254, 1286, 1334, 1372, 1392, 1396, 1412, 1417, 1452, 1483, 1509, 1523, 1549, 1579, 1614, 1664, 1745, 1801, 3079, 3167, 3184, 3224, 3250, 3292, 3678, 3779
Zero-point energy: 5.282 eV
Entropy at 298.15 K (vibrations below 60 cm^-1 counted as 60): 584.7 J/(mol K)
Rotational constants (GHz): 0.489, 0.228, 0.209